Distorted molecules, calculated positions (Å) and forces (eV/Å, ±0.009). Atoms in the order of the SMILES, hydrogens last

Nc1ccc(NC(=S)NCl)cc1

Energy above the relaxed shape: 7.170 eV

20
positions, forces
N -2.559 2.187 1.888 8.572 -1.281 5.183
C -1.458 1.354 1.129 -3.084 3.416 3.158
C -1.948 0.580 0.075 -5.699 4.960 3.995
C -1.165 -0.340 -0.401 -4.315 -1.836 -5.603
C 0.088 -0.286 -0.044 7.186 -3.414 -2.486
N 1.004 -1.148 -0.858 -3.130 -4.430 0.029
C 2.283 -1.105 -1.319 -4.466 -1.465 0.792
S 3.033 0.304 -1.186 2.416 0.880 -0.526
N 2.663 -2.395 -1.855 6.637 5.312 -1.256
Cl 1.688 -3.424 -2.655 -1.493 -0.813 -0.943
C 0.702 0.391 0.910 -17.184 6.073 -1.841
C -0.199 1.327 1.641 3.046 -2.014 -1.504
H -3.172 2.509 1.303 -4.231 2.708 -4.208
H -2.062 3.047 2.514 -1.902 -3.105 -2.621
H -3.143 0.970 0.033 3.164 -2.230 -1.083
H -1.628 -0.792 -1.336 1.497 -0.322 1.269
H 0.492 -2.138 -1.012 1.666 2.907 0.315
H 3.632 -1.833 -2.594 -3.257 -2.568 2.311
H 1.481 0.243 1.208 15.606 -2.725 5.277
H 0.301 1.892 2.440 -1.031 -0.053 -0.259

N#C[C@](O)(CO)CC1CC1

Energy above the relaxed shape: 10.110 eV

21
positions, forces
N -2.637 -0.567 -0.303 4.038 -1.536 -0.300
C -1.478 -0.897 -0.373 -5.118 3.158 0.584
C 0.051 -1.085 -0.340 -13.646 -14.194 7.175
O 0.003 -2.231 -1.133 0.504 -5.476 -1.063
C -0.011 -1.670 1.186 6.246 1.911 2.327
O -0.774 -2.741 1.633 4.106 -1.949 -2.754
C 0.573 -0.050 -0.771 13.583 8.324 -4.926
C 0.744 1.139 0.015 -0.483 0.676 4.423
C 0.858 2.459 -0.530 22.071 7.769 -10.227
C -0.227 2.190 -0.163 -24.853 -1.394 3.655
H -0.540 -3.203 -0.710 2.440 5.023 -1.098
H 1.232 -1.968 1.379 -3.424 0.527 -0.449
H -0.204 -0.866 1.934 0.314 0.033 -0.977
H -1.589 -2.441 1.828 -4.383 1.566 0.930
H 0.570 0.185 -1.833 -0.834 -0.180 -0.055
H 1.871 -0.538 -0.774 -2.582 1.030 -0.239
H 0.934 1.290 1.103 0.528 -1.932 -0.798
H 1.259 2.474 -1.689 -1.588 -0.118 2.381
H 1.513 3.306 -0.147 -0.606 -1.478 0.302
H -0.860 2.737 0.648 1.693 -1.193 -0.881
H -1.099 2.128 -1.025 1.992 -0.566 1.989

S=C(CC1CCC1)OCc1cccs1

Energy above the relaxed shape: 0.296 eV

28
positions, forces
S -2.910 0.819 -0.990 0.018 0.017 0.002
C -1.451 1.398 -0.537 -0.053 -0.022 -0.011
C -1.149 1.933 0.830 0.012 0.003 0.009
C -0.689 0.786 1.724 0.014 0.023 -0.024
C -0.128 1.119 3.123 0.019 -0.003 -0.012
C 0.882 -0.034 2.932 0.022 0.003 0.004
C 0.647 0.075 1.409 -0.015 -0.013 0.020
O -0.340 1.390 -1.274 0.022 0.005 -0.015
C -0.345 0.705 -2.546 -0.027 0.005 0.036
C 0.058 -0.717 -2.378 -0.065 -0.352 0.102
C 1.317 -1.225 -2.561 -0.119 -0.430 0.118
C 1.402 -2.613 -2.279 -1.344 -1.272 0.583
C 0.182 -3.213 -1.863 2.116 6.516 -1.904
S -1.029 -1.944 -1.851 0.183 -0.735 0.110
H -2.046 2.393 1.240 0.004 0.000 0.001
H -0.355 2.678 0.756 -0.005 -0.008 0.006
H -1.491 0.051 1.805 -0.002 -0.005 0.002
H 0.377 2.086 3.115 -0.009 -0.010 -0.001
H -0.811 1.077 3.967 -0.008 0.008 0.014
H 1.894 0.112 3.302 -0.016 -0.007 -0.005
H 0.490 -0.970 3.327 -0.004 0.001 0.001
H 1.352 0.768 0.950 0.002 0.011 -0.005
H 0.613 -0.839 0.818 0.001 0.000 -0.002
H -1.326 0.816 -3.000 -0.020 -0.007 -0.011
H 0.405 1.225 -3.135 0.005 -0.012 0.003
H 2.148 -0.617 -2.887 0.025 -0.045 0.005
H 2.306 -3.197 -2.367 0.070 0.068 -0.031
H -0.025 -4.148 -1.612 -0.823 -3.741 1.004

CC[C@H]1CCC=C[C@@H]1[S@](C)=O

Energy above the relaxed shape: 6.981 eV

27
positions, forces
C -0.876 -2.954 0.973 2.206 1.838 4.096
C 0.009 -1.653 0.864 4.448 -3.534 6.850
C -0.116 -0.889 -0.328 6.144 -0.697 -0.388
C -1.384 -0.510 -0.351 -2.289 14.899 -3.782
C -1.947 0.672 0.631 4.834 -2.762 5.364
C -0.764 1.683 1.057 -0.368 -9.619 -6.742
C 0.418 1.352 0.505 0.958 6.815 3.710
C 0.854 0.327 -0.344 3.584 -4.272 1.237
S 1.356 0.700 -2.025 -1.118 1.250 0.099
C 2.443 2.077 -1.571 3.000 -5.307 -3.385
O 0.130 1.334 -2.601 0.549 -0.279 -0.494
H -0.655 -3.577 0.202 -0.047 -1.666 -2.526
H -1.827 -2.539 1.067 -2.054 -0.435 -0.169
H -0.612 -3.567 1.945 -0.516 1.480 -1.738
H 1.120 -2.078 0.973 -1.854 0.944 -0.322
H -0.054 -1.046 1.943 -0.238 -1.156 -2.979
H 0.158 -1.555 -1.127 0.012 -0.226 -0.816
H -2.165 -0.951 -0.396 -8.637 -7.441 -0.553
H -1.614 0.242 -1.307 0.965 -2.057 1.220
H -2.788 1.250 0.427 -1.662 0.193 -0.977
H -2.111 -0.020 1.694 -0.208 2.236 -2.373
H -1.011 2.427 1.571 -1.337 6.119 4.337
H 1.162 2.225 0.896 -0.850 -2.369 -1.345
H 1.955 -0.100 0.175 -2.777 0.934 -1.491
H 1.907 2.743 -1.157 -3.610 4.652 3.499
H 3.261 1.631 -1.048 0.448 0.145 0.769
H 2.811 2.458 -2.485 0.417 0.318 -1.102